# Enthalpies of homolysis of CCCC(=O)OCNC(C)=O (calculated, gas phase, 298.15 K, machine-learned potential, ±0.02 eV)

bond	radicals formed	enthalpy of homolysis (eV)
C-C	[CH3] + [CH2]CC(=O)OCNC(C)=O	3.892
C-C	[CH2]C + [CH2]C(=O)OCNC(C)=O	3.712
C-C	[CH2]CC + CC(=O)NCO[C]=O	4.097
C-O	CCC[C]=O + CC(=O)NC[O]	4.381
C-O	CCCC([O])=O + [CH2]NC(C)=O	3.750
C-N	[CH2]OC(=O)CCC + CC([NH])=O	4.290
C-N	CCCC(=O)OC[NH] + C[C]=O	4.272
C-C	CCCC(=O)OCN[C]=O + [CH3]	3.864
C-H	[CH2]CCC(=O)OCNC(C)=O + [H]	4.417
C-H	C[CH]CC(=O)OCNC(C)=O + [H]	4.309
C-H	CC[CH]C(=O)OCNC(C)=O + [H]	4.197
C-H	CCCC(=O)O[CH]NC(C)=O + [H]	4.284
N-H	CCCC(=O)OC[N]C(C)=O + [H]	4.819
C-H	[CH2]C(=O)NCOC(=O)CCC + [H]	4.271